## Computed conformers (gas phase, atoms numbered as in the SMILES, hydrogens last, machine-learned potential, ±0.4 kJ/mol)

### FC(F)(F)O/C=C\c1cccc([C@@H]2CO2)c1

| conformer | shape | ΔE (kJ/mol) |
| --- | --- | --- |
| 1 | F1-C2-O5-C6 -60°; C2-O5-C6-C7 178°; C6-C7-C8-C9 -179°; C11-C12-C13-C14 48° | 0.0 |
| 2 | F1-C2-O5-C6 62°; C2-O5-C6-C7 -178°; C6-C7-C8-C9 -176°; C11-C12-C13-C14 50° | 0.1 |
| 3 | F1-C2-O5-C6 179°; C2-O5-C6-C7 175°; C6-C7-C8-C9 4°; C11-C12-C13-C14 -128° | 0.3 |
| 4 | F1-C2-O5-C6 -180°; C2-O5-C6-C7 -176°; C6-C7-C8-C9 -6°; C11-C12-C13-C14 48° | 0.9 |

### FC(F)(F)Oc1cccc(/C=C/CCl)c1

| conformer | shape | ΔE (kJ/mol) |
| --- | --- | --- |
| 1 | F1-C2-O5-C6 -177°; C2-O5-C6-C7 173°; C9-C10-C11-C12 167°; C11-C12-C13-Cl14 117° | 0.0 |
| 2 | F1-C2-O5-C6 -179°; C2-O5-C6-C7 -3°; C9-C10-C11-C12 13°; C11-C12-C13-Cl14 117° | 0.2 |
| 3 | F1-C2-O5-C6 61°; C2-O5-C6-C7 0°; C9-C10-C11-C12 -173°; C11-C12-C13-Cl14 117° | 0.2 |
| 4 | F1-C2-O5-C6 179°; C2-O5-C6-C7 3°; C9-C10-C11-C12 -4°; C11-C12-C13-Cl14 118° | 0.3 |
| 5 | F1-C2-O5-C6 60°; C2-O5-C6-C7 -180°; C9-C10-C11-C12 15°; C11-C12-C13-Cl14 117° | 0.4 |

### FC(F)(F)Oc1cccc(/C=C\CCl)c1

| conformer | shape | ΔE (kJ/mol) |
| --- | --- | --- |
| 1 | F1-C2-O5-C6 178°; C2-O5-C6-C7 88°; C9-C10-C11-C12 -40°; C11-C12-C13-Cl14 104° | 0.0 |
| 2 | F1-C2-O5-C6 -179°; C2-O5-C6-C7 91°; C9-C10-C11-C12 41°; C11-C12-C13-Cl14 -104° | 0.2 |
| 3 | F1-C2-O5-C6 173°; C2-O5-C6-C7 -167°; C9-C10-C11-C12 143°; C11-C12-C13-Cl14 102° | 0.8 |
| 4 | F1-C2-O5-C6 67°; C2-O5-C6-C7 167°; C9-C10-C11-C12 -43°; C11-C12-C13-Cl14 106° | 1.9 |
| 5 | F1-C2-O5-C6 -60°; C2-O5-C6-C7 -3°; C9-C10-C11-C12 141°; C11-C12-C13-Cl14 103° | 2.2 |

### FC(F)(F)c1cccc(/C=C/[C@@H]2CO2)c1

| conformer | shape | ΔE (kJ/mol) |
| --- | --- | --- |
| 1 | F1-C2-C5-C6 -164°; C8-C9-C10-C11 174°; C10-C11-C12-C13 69° | 0.0 |
| 2 | F1-C2-C5-C6 23°; C8-C9-C10-C11 172°; C10-C11-C12-C13 69° | 0.2 |
| 3 | F1-C2-C5-C6 38°; C8-C9-C10-C11 13°; C10-C11-C12-C13 68° | 0.7 |
| 4 | F1-C2-C5-C6 92°; C8-C9-C10-C11 -9°; C10-C11-C12-C13 68° | 0.8 |
| 5 | F1-C2-C5-C6 30°; C8-C9-C10-C11 -16°; C10-C11-C12-C13 -39° | 8.2 |

### FC(F)(F)c1cccc(/C=C\[C@@H]2CO2)c1

| conformer | shape | ΔE (kJ/mol) |
| --- | --- | --- |
| 1 | F1-C2-C5-C6 -156°; C8-C9-C10-C11 -37°; C10-C11-C12-C13 180° | 0.0 |
| 2 | F1-C2-C5-C6 20°; C8-C9-C10-C11 -37°; C10-C11-C12-C13 180° | 0.2 |
| 3 | F1-C2-C5-C6 0°; C8-C9-C10-C11 140°; C10-C11-C12-C13 -168° | 0.5 |
| 4 | F1-C2-C5-C6 142°; C8-C9-C10-C11 139°; C10-C11-C12-C13 -169° | 0.6 |
| 5 | F1-C2-C5-C6 52°; C8-C9-C10-C11 150°; C10-C11-C12-C13 -57° | 3.6 |

### FC(F)(F)c1cccc(/C=C/CCl)c1

| conformer | shape | ΔE (kJ/mol) |
| --- | --- | --- |
| 1 | F1-C2-C5-C6 87°; C8-C9-C10-C11 -14°; C10-C11-C12-Cl13 -116° | 0.0 |
| 2 | F1-C2-C5-C6 83°; C8-C9-C10-C11 170°; C10-C11-C12-Cl13 117° | 0.1 |
| 3 | F1-C2-C5-C6 86°; C8-C9-C10-C11 -11°; C10-C11-C12-Cl13 119° | 0.2 |